## Conformers, calculated (isolated molecules, atoms numbered as in the SMILES, hydrogens last, from a machine-learned potential, ±0.4 kJ/mol)

### CC(=O)OCP(C)C

{"conformer": "1", "shape": "C1-C2-O4-C5 -178°; C2-O4-C5-P6 103°; O4-C5-P6-C7 -51°", "relative_energy_kj_per_mol": 0.00}
{"conformer": "2", "shape": "C1-C2-O4-C5 180°; C2-O4-C5-P6 179°; O4-C5-P6-C7 51°", "relative_energy_kj_per_mol": 1.67}
{"conformer": "3", "shape": "C1-C2-O4-C5 180°; C2-O4-C5-P6 -177°; O4-C5-P6-C7 -73°", "relative_energy_kj_per_mol": 6.17}
{"conformer": "4", "shape": "C1-C2-O4-C5 -180°; C2-O4-C5-P6 104°; O4-C5-P6-C7 -177°", "relative_energy_kj_per_mol": 7.08}
{"conformer": "5", "shape": "C1-C2-O4-C5 -1°; C2-O4-C5-P6 180°; O4-C5-P6-C7 -51°", "relative_energy_kj_per_mol": 28.44}

### CC(=O)OC[Si](C)(C)C

{"conformer": "1", "shape": "C1-C2-O4-C5 180°; C2-O4-C5-Si6 180°; O4-C5-Si6-C7 -60°", "relative_energy_kj_per_mol": 0.00}
{"conformer": "2", "shape": "C1-C2-O4-C5 -179°; C2-O4-C5-Si6 94°; O4-C5-Si6-C7 -59°", "relative_energy_kj_per_mol": 0.64}
{"conformer": "3", "shape": "C1-C2-O4-C5 0°; C2-O4-C5-Si6 -180°; O4-C5-Si6-C7 60°", "relative_energy_kj_per_mol": 27.19}
{"conformer": "4", "shape": "C1-C2-O4-C5 8°; C2-O4-C5-Si6 102°; O4-C5-Si6-C7 -63°", "relative_energy_kj_per_mol": 32.62}

### CC(=O)OCc1ccc(C#N)cc1

{"conformer": "1", "shape": "C1-C2-O4-C5 -178°; C2-O4-C5-C6 85°; O4-C5-C6-C7 83°", "relative_energy_kj_per_mol": 0.00}
{"conformer": "2", "shape": "C1-C2-O4-C5 -180°; C2-O4-C5-C6 179°; O4-C5-C6-C7 -90°", "relative_energy_kj_per_mol": 4.00}
{"conformer": "3", "shape": "C1-C2-O4-C5 -179°; C2-O4-C5-C6 -178°; O4-C5-C6-C7 118°", "relative_energy_kj_per_mol": 4.04}
{"conformer": "4", "shape": "C1-C2-O4-C5 10°; C2-O4-C5-C6 77°; O4-C5-C6-C7 -157°", "relative_energy_kj_per_mol": 30.90}

### CC(=O)OCc1ccc(F)cc1

{"conformer": "1", "shape": "C1-C2-O4-C5 -177°; C2-O4-C5-C6 85°; O4-C5-C6-C7 84°", "relative_energy_kj_per_mol": 0.00}
{"conformer": "2", "shape": "C1-C2-O4-C5 -180°; C2-O4-C5-C6 179°; O4-C5-C6-C7 89°", "relative_energy_kj_per_mol": 3.55}
{"conformer": "3", "shape": "C1-C2-O4-C5 -179°; C2-O4-C5-C6 -175°; O4-C5-C6-C7 69°", "relative_energy_kj_per_mol": 3.95}
{"conformer": "4", "shape": "C1-C2-O4-C5 -10°; C2-O4-C5-C6 -76°; O4-C5-C6-C7 148°", "relative_energy_kj_per_mol": 30.41}

### CC(=O)OCc1cccs1

{"conformer": "1", "shape": "C1-C2-O4-C5 176°; C2-O4-C5-C6 -83°; O4-C5-C6-C7 92°", "relative_energy_kj_per_mol": 0.00}
{"conformer": "2", "shape": "C1-C2-O4-C5 179°; C2-O4-C5-C6 178°; O4-C5-C6-C7 -112°", "relative_energy_kj_per_mol": 3.42}
{"conformer": "3", "shape": "C1-C2-O4-C5 -180°; C2-O4-C5-C6 178°; O4-C5-C6-C7 106°", "relative_energy_kj_per_mol": 3.43}
{"conformer": "4", "shape": "C1-C2-O4-C5 179°; C2-O4-C5-C6 178°; O4-C5-C6-C7 111°", "relative_energy_kj_per_mol": 3.54}

### CC(=O)OCc1ccncc1

{"conformer": "1", "shape": "C1-C2-O4-C5 177°; C2-O4-C5-C6 -85°; O4-C5-C6-C7 -82°", "relative_energy_kj_per_mol": 0.00}
{"conformer": "2", "shape": "C1-C2-O4-C5 -179°; C2-O4-C5-C6 -179°; O4-C5-C6-C7 -174°", "relative_energy_kj_per_mol": 1.49}
{"conformer": "3", "shape": "C1-C2-O4-C5 -180°; C2-O4-C5-C6 -178°; O4-C5-C6-C7 -71°", "relative_energy_kj_per_mol": 3.15}
{"conformer": "4", "shape": "C1-C2-O4-C5 -178°; C2-O4-C5-C6 -179°; O4-C5-C6-C7 101°", "relative_energy_kj_per_mol": 3.67}